Bonds broken and formed, computed (isolated molecules, 298.15 K, bond dissociation enthalpies in kcal/mol, ±0.5 kcal/mol):

CCCC(=O)N(C)CC(=O)O + hydrogen fluoride (F) → CCCC(=O)F + CNCC(=O)O; broken C-N in CCCC(=O)N(C)CC(=O)O 90.5, F-H in hydrogen fluoride (F) 136.3; formed C-F in CCCC(=O)F 121.9, N-H in CNCC(=O)O 94.7; ΔH 226.8 - 216.6 = 10.2 kcal/mol